Computed forces (±0.009 eV/Å), one bond to hydrogen stretched or pressed. Atoms in the order of the SMILES, hydrogens last

molecule	bond	relaxed length (Å)	length (Å)	force on H, away from its neighbour (eV/Å)	energy above the relaxed shape (eV)
C=CO[C@@H](/C=C/Oc1ccccc1)OC	C13–H26	1.08	0.99	3.86	0.15
CC(=O)O/C(=C\C(F)F)C1CC1	C7–H17	1.08	1.41	-4.47	0.99
C=CC[C@@H]1C[C@@H]1/C=C\OC	C10–H22	1.08	1.19	-2.70	0.16